Calculated geometry and vibrations (gas phase, Å, at the energy minimum)

CC(C)c1cnsc1/C=C/NO, C8H12N2OS

24
CC(C)c1cnsc1/C=C/NO C8H12N2OS
N 2.8358 -2.2012 -1.9190
C -0.7748 2.5288 0.5510
H -2.7432 -0.1128 -0.5386
H 2.7467 -2.2445 0.1404
H -1.1503 3.2605 -0.1644
C -2.5449 0.8879 -0.1571
C 0.4517 -0.8825 0.6892
C -0.4819 0.0847 0.9988
C 1.0932 -1.1309 -0.5908
N -0.2668 -0.9653 3.0831
H -0.5468 0.9922 -0.9086
H 2.0111 -2.0969 -3.6074
H -1.5509 0.6300 2.8678
C 2.2245 -1.8364 -0.7173
C -1.0474 1.1096 0.0542
S 0.7548 -1.8100 2.1033
H -3.0855 1.0013 0.7834
H 3.8380 -2.0662 -1.8799
H 0.6336 -0.7172 -1.4763
H -1.2732 2.7074 1.5047
C -0.8407 -0.0180 2.3708
H -2.9447 1.6145 -0.8646
O 2.3699 -1.4328 -3.0136
H 0.2918 2.6981 0.6910

Frequencies (harmonic, cm-1): 11, 37, 79, 94, 126, 192, 216, 234, 259, 273, 285, 290, 345, 394, 435, 472, 538, 539, 624, 692, 712, 754, 788, 804, 845, 884, 908, 931, 952, 973, 988, 1008, 1074, 1141, 1169, 1198, 1222, 1265, 1300, 1325, 1348, 1371, 1373, 1392, 1402, 1422, 1459, 1488, 1493, 1498, 1510, 1514, 1581, 1714, 3031, 3034, 3053, 3104, 3111, 3117, 3120, 3170, 3186, 3208, 3522, 3820
Zero-point energy: 122.1 kcal/mol
Entropy at 298.15 K (vibrations below 60 cm^-1 counted as 60): 473.0 J/(mol K)
Rotational constants (GHz): 1.028, 0.536, 0.383

CC(C)c1cnsn1, C5H8N2S

16
CC(C)c1cnsn1 C5H8N2S
H -0.8698 -1.4969 0.9754
S 0.9708 3.0251 1.1442
H -0.0148 -1.6280 -2.0153
H -2.1614 -0.3115 0.7741
C 0.2041 0.9519 0.2436
C 1.0857 0.6651 1.3258
C 0.5049 -0.9284 -1.3618
H -1.9760 -1.6291 -0.3893
H -1.0946 0.5018 -1.3286
N 0.0560 2.2511 0.0403
N 1.5868 1.7328 1.9191
H 1.1740 -0.3209 -1.9690
H 1.1115 -1.5095 -0.6658
C -0.5019 -0.0616 -0.6078
C -1.4358 -0.9230 0.2403
H 1.3606 -0.3190 1.6749

Frequencies (harmonic, cm-1): 20, 134, 200, 233, 268, 306, 381, 466, 535, 611, 720, 723, 811, 836, 895, 902, 936, 977, 992, 1062, 1139, 1197, 1238, 1310, 1354, 1375, 1401, 1405, 1425, 1494, 1499, 1509, 1513, 1544, 3034, 3036, 3072, 3108, 3115, 3123, 3125, 3216
Zero-point energy: 80.4 kcal/mol
Entropy at 298.15 K (vibrations below 60 cm^-1 counted as 60): 368.8 J/(mol K)
Rotational constants (GHz): 4.078, 1.095, 1.058

CC(C)c1coc(/C=C/[C@H]2CCCCN2)c1, C14H21NO

37
CC(C)c1coc(/C=C/[C@H]2CCCCN2)c1 C14H21NO
H 2.7142 -3.0140 3.7858
H 0.9483 1.9140 -4.7360
N 1.4286 -1.9012 2.5920
C -0.0827 1.4254 -2.0598
H 0.2199 0.4753 -5.4470
C -1.0447 1.0898 -3.0700
C 0.0656 1.5369 -5.2508
H 2.9920 -1.2696 3.8940
H 1.8777 -2.0490 5.9371
H -1.3241 2.8116 -4.2492
H 0.5831 -2.7737 4.9822
H -0.0204 2.0543 -6.2065
C 0.0858 -0.4802 1.1862
H -2.5733 -0.5325 -2.9229
H -2.3245 0.1513 -5.3561
C 1.2966 -1.9480 5.0194
C -0.2839 0.5721 -1.0172
C -2.4206 1.2204 -5.1587
H -3.3341 1.3813 -4.5873
H 1.1801 1.1486 0.4350
C -1.7529 0.0536 -2.5521
H -0.1599 -0.5624 5.8258
H 2.0164 -2.0429 1.7807
H 1.5433 0.2232 2.5602
C -1.1974 1.7371 -4.4132
H -0.6388 0.5557 3.6183
C 0.3826 0.4366 0.2567
H -0.7033 -1.2013 1.0042
H 1.2657 0.1957 5.1377
C -0.1710 -0.4284 3.6686
O -1.3078 -0.2773 -1.3070
C 2.2145 -2.0462 3.8127
H -2.5239 1.7266 -6.1176
C 0.7953 -0.5860 2.4957
C 0.5491 -0.6197 4.9991
H 0.6629 2.2017 -2.1004
H -0.9584 -1.1786 3.5605

Frequencies (harmonic, cm-1): 25, 35, 50, 66, 81, 122, 158, 192, 217, 243, 246, 275, 297, 305, 344, 384, 394, 442, 448, 465, 488, 532, 585, 619, 657, 687, 765, 778, 791, 815, 834, 857, 863, 890, 894, 931, 945, 949, 960, 976, 989, 992, 1019, 1076, 1083, 1101, 1123, 1131, 1147, 1157, 1165, 1174, 1181, 1203, 1233, 1247, 1267, 1292, 1297, 1306, 1318, 1337, 1346, 1363, 1369, 1370, 1385, 1388, 1401, 1413, 1420, 1427, 1478, 1488, 1490, 1495, 1497, 1499, 1510, 1511, 1518, 1565, 1642, 1715, 2914, 2931, 3018, 3020, 3031, 3034, 3034, 3039, 3077, 3083, 3088, 3092, 3105, 3111, 3116, 3118, 3162, 3168, 3246, 3283, 3524
Zero-point energy: 205.8 kcal/mol
Entropy at 298.15 K (vibrations below 60 cm^-1 counted as 60): 529.5 J/(mol K)
Rotational constants (GHz): 2.068, 0.156, 0.153

CC(C)c1coc(/C=C/c2cccnn2)c1, C13H14N2O

30
CC(C)c1coc(/C=C/c2cccnn2)c1 C13H14N2O
H -0.3357 -0.7532 4.8324
C -1.3254 -0.4288 4.5424
H 3.2774 -0.7759 -0.7929
H 2.2330 1.5962 -4.9036
H -2.2087 -0.5065 6.5042
H -1.7383 0.3593 0.5602
C 1.8543 1.4977 -3.8864
O 1.5016 -0.4756 0.2300
C -0.7597 0.0334 0.8864
H 0.1751 -0.6688 -4.3166
C -2.3457 -0.2944 5.4540
H -4.4312 0.2640 5.6167
H 3.0553 -0.2099 -3.4157
H 1.3606 -1.9328 -3.9919
H 2.4008 2.1868 -3.2444
C 0.2141 0.1905 -1.4681
H 0.4152 -0.5712 2.5232
N -3.8035 0.4033 3.6821
C -0.5608 -0.2460 2.1857
C 0.2515 -0.0656 -0.1282
H -0.6511 0.5292 -2.0127
C -1.6041 -0.1296 3.2029
C -3.5786 0.1309 4.9667
C 1.9957 0.0577 -3.3968
N -2.8193 0.2732 2.8031
C 2.2520 -0.4729 -0.9057
H 0.8060 1.7987 -3.8881
C 1.5252 -0.0751 -1.9811
C 1.2411 -0.9004 -4.3166
H 1.6034 -0.8142 -5.3410

Frequencies (harmonic, cm-1): 28, 40, 55, 63, 90, 153, 153, 179, 231, 246, 260, 315, 318, 334, 373, 435, 464, 496, 525, 598, 639, 653, 662, 685, 761, 781, 782, 809, 832, 874, 882, 899, 932, 950, 955, 974, 993, 998, 1008, 1040, 1063, 1067, 1117, 1142, 1153, 1161, 1173, 1194, 1204, 1229, 1246, 1303, 1332, 1337, 1347, 1364, 1403, 1419, 1423, 1427, 1463, 1493, 1497, 1508, 1514, 1558, 1592, 1625, 1643, 1693, 3032, 3033, 3036, 3105, 3111, 3118, 3120, 3179, 3190, 3196, 3199, 3214, 3249, 3274
Zero-point energy: 153.3 kcal/mol
Entropy at 298.15 K (vibrations below 60 cm^-1 counted as 60): 511.1 J/(mol K)
Rotational constants (GHz): 2.000, 0.175, 0.166

CC(C)c1coc(/C=C\c2cccnn2)c1, C13H14N2O

30
CC(C)c1coc(/C=C\c2cccnn2)c1 C13H14N2O
C 1.1332 0.2714 -0.2206
O -0.2291 0.2935 -0.1976
N -4.3595 1.2088 -0.8408
H -1.6592 1.7090 1.1090
C -3.2941 0.9383 -0.0727
H 3.2039 -2.2603 -1.5776
C -2.7844 3.2460 0.1141
C -0.6349 -0.9062 0.3042
H 1.6052 1.1603 -0.5969
C -3.8752 3.4486 -0.7278
C -3.1440 -0.4911 0.2295
H 2.6387 -3.3635 -0.3242
C 4.0139 -0.2055 0.0708
H -4.1694 4.4385 -1.0472
C -2.4809 1.9492 0.4540
N -4.6421 2.4614 -1.1816
H -4.0907 -1.0134 0.2710
H 3.8504 0.6438 0.7335
H 5.0429 -0.5403 0.1933
H -2.1914 -2.2718 0.6707
C 3.3238 -2.5423 -0.5311
H 4.3421 -2.9027 -0.3869
H 0.4287 -2.6753 0.9873
H -2.2100 4.0819 0.4856
C 1.6167 -0.9081 0.2495
C 0.4563 -1.6764 0.5855
C 3.0463 -1.3417 0.3734
H 3.8954 0.1353 -0.9590
H 3.2025 -1.6585 1.4089
C -2.0351 -1.2290 0.4237

Frequencies (harmonic, cm-1): 22, 27, 43, 89, 111, 123, 183, 204, 238, 254, 278, 285, 333, 377, 412, 432, 468, 539, 549, 585, 634, 646, 676, 686, 758, 766, 770, 788, 818, 833, 877, 895, 932, 956, 960, 977, 989, 994, 1010, 1032, 1066, 1102, 1112, 1125, 1152, 1160, 1170, 1188, 1203, 1207, 1271, 1294, 1308, 1347, 1376, 1400, 1403, 1421, 1428, 1432, 1472, 1495, 1499, 1510, 1518, 1553, 1596, 1625, 1636, 1694, 3021, 3032, 3035, 3106, 3113, 3117, 3120, 3167, 3188, 3191, 3207, 3232, 3247, 3282
Zero-point energy: 153.5 kcal/mol
Entropy at 298.15 K (vibrations below 60 cm^-1 counted as 60): 502.9 J/(mol K)
Rotational constants (GHz): 1.447, 0.234, 0.210

CC(C)c1coc(/C=N/c2ccccc2)c1, C14H15NO

31
CC(C)c1coc(/C=N/c2ccccc2)c1 C14H15NO
H -4.1292 0.2093 0.8468
H 3.4988 0.3888 2.0307
N 1.6402 0.6990 0.2598
H -2.8950 -1.2353 2.4563
C 2.9832 1.0828 0.0785
H -1.1251 0.3049 1.3271
H 2.7399 1.9471 -1.8740
C 5.2078 1.2082 1.0033
C 1.0276 0.1806 -0.7347
H -2.7822 -1.4817 -2.2397
C 4.7732 2.0850 -1.1934
C -1.2971 -0.1057 0.3475
H 5.8926 1.0123 1.8163
H 6.7021 2.1098 -0.2516
H 1.5143 -0.0220 -1.6922
C 5.6643 1.8237 -0.1589
C -2.2052 -1.0308 -1.4538
C -4.9001 -1.3685 -0.3679
H -5.8476 -1.4282 0.1656
C -3.8179 -0.7920 0.5352
C 3.4374 1.7172 -1.0801
C 3.8722 0.8539 1.1297
C -2.5077 -0.6538 -0.1804
H -5.0491 -0.7554 -1.2561
H -4.5947 -1.6994 2.3425
H 5.1152 2.5844 -2.0890
C -3.6552 -1.6449 1.7928
C -0.3640 -0.1929 -0.6408
O -0.9090 -0.7611 -1.7547
H -3.3556 -2.6582 1.5236
H -4.6339 -2.3770 -0.6886

Frequencies (harmonic, cm-1): 31, 34, 51, 66, 122, 131, 180, 202, 242, 257, 278, 289, 345, 370, 418, 428, 459, 495, 543, 572, 619, 626, 655, 678, 706, 764, 790, 796, 848, 851, 865, 894, 924, 932, 974, 982, 985, 987, 995, 1001, 1017, 1046, 1099, 1104, 1127, 1157, 1168, 1171, 1188, 1208, 1226, 1249, 1295, 1315, 1338, 1347, 1350, 1394, 1403, 1422, 1429, 1485, 1496, 1499, 1510, 1518, 1525, 1566, 1627, 1642, 1648, 1677, 3023, 3033, 3035, 3057, 3107, 3112, 3118, 3120, 3180, 3187, 3195, 3204, 3211, 3262, 3284
Zero-point energy: 161.2 kcal/mol
Entropy at 298.15 K (vibrations below 60 cm^-1 counted as 60): 506.2 J/(mol K)
Rotational constants (GHz): 1.939, 0.181, 0.169